Reaction energies (calculated, gas phase, 298.15 K, from a machine-learned potential, ±2 kJ/mol):

reaction: type | heat of reaction (kJ/mol) | Gibbs energy of reaction (kJ/mol) | log10 K
N#CC1COC(O)C1 → N#CC1C=COC1 + water, O: loss of water | 71 | 24 | -4.2
NC(=O)C1CC(F)CO1 + chlorine, ClCl → NC(=O)C1CC(F)(Cl)CO1 + hydrogen chloride, Cl: chlorination of a saturated carbon | -126 | -123 | 21.5